# Bond strengths of C#CCC=C=CC(F)F, computed (isolated molecules, 298.15 K, ±2 kJ/mol)

bond: radicals formed, bond dissociation enthalpy (kJ/mol)
C-C: [C]#C + [CH2]C=C=CC(F)F, 465
C-C: C#C[CH2] + [CH]=C=CC(F)F, 286
C-C: [CH]=C=CCC#C + F[CH]F, 349
C-F: C#CCC=C=C[CH]F + [F], 454
C-H: [C]#CCC=C=CC(F)F + [H], 559
C-H: C#C[CH]C=C=CC(F)F + [H], 334
C-H: C#CC[C]=C=CC(F)F + [H], 379
C-H: C#CCC=C=[C]C(F)F + [H], 394
C-H: C#CCC=C=C[C](F)F + [H], 396